Calculated geometry (gas phase, Å, at the energy minimum):

21
C8H10N2O
H -0.2643 -2.5303 0.3109
H -1.5905 -1.1818 -1.1381
H -1.2064 -1.8111 1.6052
H 2.5161 0.3008 -1.7585
C -0.2202 0.4262 -0.5877
C -0.8304 1.6579 -1.0961
N 1.0563 -0.9348 3.8282
C -0.5543 -1.5871 0.7649
H 0.1738 -0.3137 -2.4178
N 0.6988 -0.1890 -1.5570
C 0.9134 -0.8861 2.6813
H -1.7876 3.5420 -1.9164
H 1.4418 1.1712 0.6205
C -1.2523 -0.6586 -0.2442
O 1.6972 0.7760 -1.9156
H -0.1357 1.1750 1.4179
H 1.5878 -1.2430 0.7581
C 0.7084 -0.8173 1.2372
C 0.5120 0.6217 0.7387
H -2.1194 -0.1748 0.2009
C -1.3449 2.6567 -1.5324

Structure: C#C[C@]1(NO)CC[C@H](C#N)C1

31
C10H15ClN2O3
C 0.2944 -0.5455 -1.1417
H 2.2455 -0.8984 -0.4545
H 0.8500 1.2279 2.8746
H -0.6511 -2.8348 -1.8799
H 0.0227 -2.0988 0.3198
C -1.7517 -0.8612 0.4898
C 1.4739 0.1656 1.1843
H -2.4325 0.1601 2.1948
C -1.0357 1.4712 -2.2851
O 2.6786 0.7543 -2.1619
C -0.4562 0.5733 -1.7286
H -0.9505 1.6534 0.4618
O 0.8206 -1.3362 -2.2023
N -1.3071 -2.4616 -1.2077
O 2.1226 2.1839 -0.6365
N 2.1765 1.0575 -1.0819
H 1.4962 -0.8043 -2.6441
C -1.4622 -0.0205 1.7312
C -0.7770 1.3290 1.4867
H -2.3794 -1.6995 0.7929
H 1.0939 -0.7654 1.5990
H -1.5464 2.2708 -2.7632
H -2.0192 -1.9770 -1.7426
C 0.7145 1.3289 1.7962
H -0.8984 -0.6061 2.4638
H 1.1728 2.2661 1.4970
H -1.2301 2.0881 2.1247
C 1.5441 -0.0780 -0.3190
Cl 3.1790 0.2338 1.7636
H -2.3522 -0.2613 -0.2002
C -0.6355 -1.5154 -0.3310

Structure: C#C[C@]1(O)[C@H](N)CCCC[C@H](Cl)[C@@H]1[N+](=O)[O-]

38
C12H23NOSi
H -1.1072 -1.7273 -0.6483
C -0.2875 -1.7776 0.0741
H -0.5858 -0.5102 -3.1825
C -0.8607 -1.8519 1.4792
H -0.0547 -1.9853 2.2038
H -1.5439 -2.6971 1.5784
C -1.4801 1.8104 2.0680
C -1.1536 1.1145 -0.6952
C 0.2913 -1.1510 -3.0963
H -0.4375 2.1041 3.9303
H -2.4736 -0.4817 1.1091
H -2.5142 1.7670 1.7019
H -1.9886 -0.5819 2.8010
H -1.0088 2.6707 1.5993
C -1.6052 -0.5692 1.7820
H 2.6289 1.0490 -3.2430
H 3.3918 -1.8601 -2.5733
C -2.0427 1.3498 -1.4752
H -0.0496 -2.1675 -2.8955
H 2.5323 -2.7340 -1.3097
H -2.0322 2.8653 3.8604
C 2.8771 -1.7456 -1.6177
H 0.8004 -1.1580 -4.0619
H 0.2851 -2.6775 -0.1603
H 1.4043 -0.6200 0.6709
H -1.8953 1.1273 4.0911
H -2.8068 1.5785 -2.1766
O 0.7735 1.8267 0.3824
H 3.6106 -1.4042 -0.8853
Si 1.4593 -0.5315 -1.7730
H 2.8517 1.5092 -1.5499
N -0.7459 0.6074 1.6524
H 1.3047 1.6538 1.1674
C -0.1428 0.7480 0.3226
C 2.1305 1.1334 -2.2748
C -1.4599 1.9825 3.5765
C 0.6003 -0.5382 -0.0737
H 1.3350 1.8727 -2.3585

Structure: C#C[C@]1(O)[C@H]([Si](C)(C)C)CCCN1CC